# Enthalpies of homolysis, computed (gas phase, 298.15 K, some bonds left out, ±0.5 kcal/mol)

## CC(=O)c1cc(C(F)(F)F)no1

| bond | radicals formed | enthalpy of homolysis (kcal/mol) |
| --- | --- | --- |
| C-H | CC(=O)c1[c]c(C(F)(F)F)no1 + hydrogen atom, [H] | 124.0 |
| C-F | CC(=O)c1cc([C](F)F)no1 + fluorine atom, [F] | 119.9 |
| C-C | CC(=O)c1c[c]no1 + F[C](F)F | 109.9 |
| C-C | acetyl radical, C[C]=O + FC(F)(F)c1c[c]on1 | 103.7 |
| C-H | [CH2]C(=O)c1cc(C(F)(F)F)no1 + hydrogen atom, [H] | 95.9 |
| C-C | methyl radical, [CH3] + O=[C]c1cc(C(F)(F)F)no1 | 89.6 |

## CC(=O)c1cc(C(N)=O)no1

| bond | radicals formed | enthalpy of homolysis (kcal/mol) |
| --- | --- | --- |
| C-H | CC(=O)c1[c]c(C(N)=O)no1 + hydrogen atom, [H] | 124.3 |
| N-H | CC(=O)c1cc(C([NH])=O)no1 + hydrogen atom, [H] | 116.4 |
| C-C | CC(=O)c1c[c]no1 + N[C]=O | 106.1 |
| C-N | CC(=O)c1cc([C]=O)no1 + amino radical, [NH2] | 104.0 |
| C-C | acetyl radical, C[C]=O + NC(=O)c1c[c]on1 | 103.3 |
| C-H | [CH2]C(=O)c1cc(C(N)=O)no1 + hydrogen atom, [H] | 95.9 |
| C-C | methyl radical, [CH3] + NC(=O)c1cc([C]=O)on1 | 88.7 |

## CC(=O)c1cc(C2CC2)no1

| bond | radicals formed | enthalpy of homolysis (kcal/mol) |
| --- | --- | --- |
| C-H | CC(=O)c1[c]c(C2CC2)no1 + hydrogen atom, [H] | 121.8 |
| C-C | CC(=O)c1c[c]no1 + [CH]1CC1 | 119.8 |
| C-H | CC(=O)c1cc(C2[CH]C2)no1 + hydrogen atom, [H] | 109.0 |
| C-C | acetyl radical, C[C]=O + [c]1cc(C2CC2)no1 | 103.1 |
| C-H | CC(=O)c1cc([C]2CC2)no1 + hydrogen atom, [H] | 102.4 |
| C-H | [CH2]C(=O)c1cc(C2CC2)no1 + hydrogen atom, [H] | 95.8 |
| C-C | methyl radical, [CH3] + O=[C]c1cc(C2CC2)no1 | 88.7 |

## CC(=O)c1cc(C=O)on1

| bond | radicals formed | enthalpy of homolysis (kcal/mol) |
| --- | --- | --- |
| C-H | CC(=O)c1[c]c(C=O)on1 + hydrogen atom, [H] | 124.0 |
| C-C | CC(=O)c1c[c]on1 + formyl radical, [CH]=O | 102.0 |
| C-C | acetyl radical, C[C]=O + O=Cc1c[c]no1 | 101.9 |
| C-H | [CH2]C(=O)c1cc(C=O)on1 + hydrogen atom, [H] | 95.8 |
| C-H | CC(=O)c1cc([C]=O)on1 + hydrogen atom, [H] | 92.3 |
| C-C | methyl radical, [CH3] + O=[C]c1cc(C=O)on1 | 89.5 |

## CC(=O)c1cc(O)on1

| bond | radicals formed | enthalpy of homolysis (kcal/mol) |
| --- | --- | --- |
| C-H | CC(=O)c1[c]c(O)on1 + hydrogen atom, [H] | 124.2 |
| C-O | CC(=O)c1c[c]on1 + hydroxyl radical, [OH] | 119.1 |
| C-C | acetyl radical, C[C]=O + Oc1c[c]no1 | 100.9 |
| C-H | [CH2]C(=O)c1cc(O)on1 + hydrogen atom, [H] | 95.8 |
| C-C | methyl radical, [CH3] + O=[C]c1cc(O)on1 | 89.0 |
| O-H | CC(=O)c1cc([O])on1 + hydrogen atom, [H] | 79.4 |

## CC(=O)c1cc(S)on1

| bond | radicals formed | enthalpy of homolysis (kcal/mol) |
| --- | --- | --- |
| C-H | [CH2]C(=O)c1cc(S)on1 + hydrogen atom, [H] | 95.8 |
| C-S | CC(=O)c1c[c]on1 + sulfanyl radical, [SH] | 93.6 |
| C-C | methyl radical, [CH3] + O=[C]c1cc(S)on1 | 89.1 |
| S-H | CC(=O)c1cc([S])on1 + hydrogen atom, [H] | 79.2 |

## CC(=O)c1ccon1

| bond | radicals formed | enthalpy of homolysis (kcal/mol) |
| --- | --- | --- |
| C-H | CC(=O)c1[c]con1 + hydrogen atom, [H] | 123.0 |
| C-H | CC(=O)c1c[c]on1 + hydrogen atom, [H] | 119.4 |
| C-C | acetyl radical, C[C]=O + [c]1ccon1 | 102.0 |
| C-H | [CH2]C(=O)c1ccon1 + hydrogen atom, [H] | 95.9 |
| C-C | methyl radical, [CH3] + O=[C]c1ccon1 | 89.1 |

## CC(C)(C)c1cc(C#N)on1

| bond | radicals formed | enthalpy of homolysis (kcal/mol) |
| --- | --- | --- |
| C-C | CC(C)(C)c1c[c]on1 + [C]#N | 134.4 |
| C-H | CC(C)(C)c1[c]c(C#N)on1 + hydrogen atom, [H] | 121.7 |
| C-C | tert-butyl radical, C[C](C)C + N#Cc1c[c]no1 | 108.1 |
| C-H | [CH2]C(C)(C)c1cc(C#N)on1 + hydrogen atom, [H] | 102.8 |
| C-C | methyl radical, [CH3] + C[C](C)c1cc(C#N)on1 | 78.0 |